# Enthalpies of isomers of C10H11ClO, calculated (isolated molecules, 298.15 K, from a machine-learned potential, ±0.9 kJ/mol)

| isomer | enthalpy above the lowest of these (kJ/mol) |
| --- | --- |
| CO/C=C(/C)c1ccc(Cl)cc1 | 3 |
| CO/C=C(\C)c1ccc(Cl)cc1 | 0 |